Calculated electron affinities of radicals (isolated molecules, 298.15 K, ±0.02 eV)

radical: anion; electron affinity (eV)
- CS(=O)[CH]OC(=O)OC[Si](C)(C)C: CS(=O)[CH-]OC(=O)OC[Si](C)(C)C; 2.102
- CS(=O)(=O)[CH]OC(=O)OCC1CCC1: CS(=O)(=O)[CH-]OC(=O)OCC1CCC1; 2.211
- CS(=O)(=O)[CH]OC(=O)OCc1cccs1: CS(=O)(=O)[CH-]OC(=O)OCc1cccs1; 2.261
- CS(=O)[CH]OC(=O)OCCO: CS(=O)[CH-]OC(=O)OCCO; 2.303
- [CH2]S(=O)COC(=O)OC[Si](C)(C)C: [CH2-]S(=O)COC(=O)OC[Si](C)(C)C; 2.330
- CS(=O)(=O)[CH]OC(=O)OCCN: CS(=O)(=O)[CH-]OC(=O)OCCN; 2.382
- CS(=O)COC(=O)OCC[O]: CS(=O)COC(=O)OCC[O-]; 2.404
- [CH2]S(=O)COC(=O)OCCO: [CH2-]S(=O)COC(=O)OCCO; 2.410
- [CH2]S(=O)(=O)COC(=O)OCC1CCC1: [CH2-]S(=O)(=O)COC(=O)OCC1CCC1; 2.474
- [CH2]S(=O)(=O)COC(=O)OCc1cccs1: [CH2-]S(=O)(=O)COC(=O)OCc1cccs1; 2.529
- [CH2]S(=O)(=O)COC(=O)OCCN: [CH2-]S(=O)(=O)COC(=O)OCCN; 2.750
- CS(=O)COC(=O)OCB([O])O: CS(=O)COC(=O)OCB([O-])O; 3.826